Electron affinities of radicals, computed (gas phase, 298.15 K, ±2 kJ/mol)

{"radical": "[O]Cc1ccc(-c2ccc(C(F)(F)F)cc2)[nH]1", "anion": "[O-]Cc1ccc(-c2ccc(C(F)(F)F)cc2)[nH]1", "electron_affinity_kj_per_mol": 272.4}
{"radical": "OCC1=CC=C(c2ccc(C(F)(F)F)cc2)[N]1", "anion": "OCc1ccc(-c2ccc(C(F)(F)F)cc2)[n-]1", "electron_affinity_kj_per_mol": 271.4}
{"radical": "[C]#Cc1cnccc1C(C)C", "anion": "[C-]#Cc1cnccc1C(C)C", "electron_affinity_kj_per_mol": 330.9}
{"radical": "CC([O])CCC(C)(C)C", "anion": "CC([O-])CCC(C)(C)C", "electron_affinity_kj_per_mol": 197.7}
{"radical": "[CH2]C(=O)NCOC(=O)CNC(C)=O", "anion": "[CH2-]C(=O)NCOC(=O)CNC(C)=O", "electron_affinity_kj_per_mol": 225.1}
{"radical": "CC(=O)[N]COC(=O)CNC(C)=O", "anion": "CC(=O)[N-]COC(=O)CNC(C)=O", "electron_affinity_kj_per_mol": 347.3}
{"radical": "CC(=O)N[CH]C(=O)OCNC(C)=O", "anion": "CC(=O)N[CH-]C(=O)OCNC(C)=O", "electron_affinity_kj_per_mol": 205.0}
{"radical": "CC(=O)[N]CC(=O)OCNC(C)=O", "anion": "CC(=O)[N-]CC(=O)OCNC(C)=O", "electron_affinity_kj_per_mol": 325.5}
{"radical": "[CH2]C(=O)NCC(=O)OCNC(C)=O", "anion": "[CH2-]C(=O)NCC(=O)OCNC(C)=O", "electron_affinity_kj_per_mol": 218.8}
{"radical": "[O]c1c[nH]c2cc(Cl)ccc12", "anion": "[O-]c1c[nH]c2cc(Cl)ccc12", "electron_affinity_kj_per_mol": 173.0}
{"radical": "OC1=C[N]c2cc(Cl)ccc21", "anion": "Oc1c[n-]c2cc(Cl)ccc12", "electron_affinity_kj_per_mol": 227.2}
{"radical": "CCCC(=O)OP([O])(=O)O", "anion": "CCCC(=O)OP(=O)([O-])O", "electron_affinity_kj_per_mol": 455.9}